Proton affinities of CCC(=O)OCCN, computed (isolated molecules, 298.15 K, ±1.9 kJ/mol)

| ion formed | atom | proton affinity (kJ/mol) |
| --- | --- | --- |
| CCC(=O)OCC[NH3+] | N | 943.4 |